# Calculated conformers (gas phase, atoms numbered as in the SMILES, hydrogens last, ±0.1 kcal/mol)

## C[S@](=O)C[C@@](N)(O)CCl

conformer: shape | ΔE (kcal/mol)
- 1: C1-S2-C4-C5 93°; S2-C4-C5-N6 -58°; C4-C5-N6-H15 75°; C4-C5-O7-H17 -62°; C4-C5-C8-Cl9 62°; hydrogen bond N6-H···O3 2.24 Å; hydrogen bond O7-H···O3 1.98 Å | 0.00
- 2: C1-S2-C4-C5 161°; S2-C4-C5-N6 178°; C4-C5-N6-H15 154°; C4-C5-O7-H17 43°; C4-C5-C8-Cl9 60°; hydrogen bond O7-H···O3 1.86 Å | 0.25
- 3: C1-S2-C4-C5 94°; S2-C4-C5-N6 -59°; C4-C5-N6-H15 -169°; C4-C5-O7-H17 -64°; C4-C5-C8-Cl9 178°; hydrogen bond N6-H···O3 2.26 Å; hydrogen bond O7-H···O3 1.98 Å | 0.30
- 4: C1-S2-C4-C5 95°; S2-C4-C5-N6 -59°; C4-C5-N6-H15 73°; C4-C5-O7-H17 -61°; C4-C5-C8-Cl9 -56°; hydrogen bond N6-H···O3 2.23 Å; hydrogen bond O7-H···O3 1.97 Å | 0.65
- 5: C1-S2-C4-C5 161°; S2-C4-C5-N6 173°; C4-C5-N6-H15 70°; C4-C5-O7-H17 47°; C4-C5-C8-Cl9 174°; hydrogen bond O7-H···O3 1.89 Å | 0.69

19
C[S@](=O)C[C@@](N)(O)CCl conformer 1, 0.00 kcal/mol
C 2.1065 -1.2678 -0.8085
S 1.0862 -1.5855 0.6328
O -0.1069 -2.3596 0.1558
C 0.5122 0.1143 0.9211
C -0.8291 0.4164 0.2384
N -0.7385 0.1866 -1.1835
O -1.8601 -0.3202 0.8775
C -1.2357 1.8596 0.5157
Cl -0.0831 3.0548 -0.1165
H 2.9835 -0.7118 -0.4805
H 2.4064 -2.2410 -1.1887
H 1.5446 -0.7053 -1.5486
H 1.2903 0.7959 0.5829
H 0.3799 0.2138 1.9972
H -0.7376 -0.8155 -1.3416
H -1.5649 0.5586 -1.6351
H -1.6338 -1.2529 0.7449
H -2.1997 2.0469 0.0504
H -1.3201 2.0126 1.5863

19
C[S@](=O)C[C@@](N)(O)CCl conformer 2, 0.25 kcal/mol
C -2.4216 0.1724 -1.6819
S -1.1138 0.9718 -0.7586
O -0.0953 1.4207 -1.7603
C -0.4328 -0.5259 -0.0173
C 1.0000 -0.3002 0.4809
N 1.4312 -1.5338 1.1028
O 1.8763 -0.0871 -0.5941
C 1.1251 0.9220 1.3987
Cl 0.1036 0.7717 2.8583
H -2.9526 0.9510 -2.2229
H -1.9719 -0.5347 -2.3757
H -3.0939 -0.3277 -0.9867
H -1.0880 -0.8160 0.8040
H -0.3948 -1.3135 -0.7688
H 2.4408 -1.5783 1.0402
H 1.1700 -1.5492 2.0808
H 1.4320 0.5162 -1.2153
H 2.1568 1.0043 1.7258
H 0.8289 1.8361 0.8900

19
C[S@](=O)C[C@@](N)(O)CCl conformer 3, 0.30 kcal/mol
C 0.8698 2.3957 -0.5709
S -0.5428 1.9163 0.4260
O -0.0093 1.5562 1.7781
C -0.9275 0.3470 -0.4168
C -0.2680 -0.8713 0.2557
N 1.1667 -0.7078 0.2851
O -0.8628 -1.0823 1.5188
C -0.6319 -2.0769 -0.6004
Cl 0.1006 -3.5802 0.0072
H 1.5823 1.5773 -0.6251
H 1.3005 3.2676 -0.0851
H 0.5065 2.6663 -1.5613
H -0.6192 0.4490 -1.4567
H -2.0085 0.2309 -0.3628
H 1.5831 -1.5921 0.5530
H 1.3940 -0.0390 1.0128
H -0.6512 -0.2984 2.0455
H -0.2745 -1.9379 -1.6158
H -1.7077 -2.2203 -0.5875

19
C[S@](=O)C[C@@](N)(O)CCl conformer 4, 0.65 kcal/mol
C -0.7811 -2.3363 0.8745
S -0.9423 -0.7161 1.6283
O -2.1327 -0.0660 0.9890
C 0.5289 0.0624 0.8927
C 0.2144 0.8499 -0.3871
N -0.3790 -0.0300 -1.3789
O -0.5743 1.9772 -0.0805
C 1.5022 1.3752 -1.0096
Cl 2.4754 2.3619 0.1011
H -1.6913 -2.8772 1.1212
H -0.6567 -2.2391 -0.2005
H 0.0776 -2.8328 1.3239
H 0.9145 0.7549 1.6364
H 1.2653 -0.7188 0.7077
H -1.3282 -0.2318 -1.0802
H -0.4610 0.4783 -2.2522
H -1.3913 1.6319 0.3079
H 2.1181 0.5458 -1.3412
H 1.2416 2.0105 -1.8524

## C[S@](=O)C[C@H](N)O

- 1: C1-S2-C4-C5 75°; S2-C4-C5-N6 -173°; C4-C5-N6-H14 176°; C4-C5-O7-H16 -54°; hydrogen bond O7-H···O3 1.88 Å | 0.00
- 2: C1-S2-C4-C5 156°; S2-C4-C5-N6 54°; C4-C5-N6-H14 171°; C4-C5-O7-H16 54°; hydrogen bond O7-H···O3 1.96 Å | 0.24
- 3: C1-S2-C4-C5 174°; S2-C4-C5-N6 -75°; C4-C5-N6-H14 164°; C4-C5-O7-H16 86°; hydrogen bond N6-H···O3 2.11 Å | 1.32
- 4: C1-S2-C4-C5 164°; S2-C4-C5-N6 53°; C4-C5-N6-H14 69°; C4-C5-O7-H16 49°; hydrogen bond O7-H···O3 1.91 Å | 2.11
- 5: C1-S2-C4-C5 171°; S2-C4-C5-N6 -75°; C4-C5-N6-H14 -52°; C4-C5-O7-H16 165° | 2.57

16
C[S@](=O)C[C@H](N)O conformer 1, 0.00 kcal/mol
C -0.0550 -0.0166 2.2960
S 1.0401 0.8613 1.1786
O 0.3260 2.1193 0.8049
C 0.9071 -0.2633 -0.2345
C -0.4169 -0.1465 -0.9857
N -0.4785 -1.1918 -1.9670
O -0.5272 1.1204 -1.5965
H -1.0327 -0.1459 1.8389
H -0.1401 0.6053 3.1833
H 0.3909 -0.9756 2.5532
H 1.7226 0.0044 -0.9072
H 1.0653 -1.2744 0.1396
H -1.2521 -0.3039 -0.2961
H -1.3800 -1.1613 -2.4254
H 0.2147 -1.0123 -2.6838
H -0.3844 1.7808 -0.8981

16
C[S@](=O)C[C@H](N)O conformer 2, 0.24 kcal/mol
C 0.9901 -1.8325 1.4273
S 0.1454 -0.2655 1.2314
O -1.3181 -0.5692 1.1771
C 0.6522 0.0381 -0.4767
C -0.3420 0.9760 -1.1682
N -0.5081 2.1877 -0.3993
O -1.5342 0.2888 -1.4800
H 0.6095 -2.5283 0.6825
H 2.0615 -1.6759 1.3119
H 0.7704 -2.1903 2.4296
H 1.6447 0.4863 -0.4360
H 0.6797 -0.9112 -1.0099
H 0.0886 1.2587 -2.1278
H -1.0438 2.8511 -0.9427
H -1.0525 1.9991 0.4348
H -1.8433 -0.1129 -0.6542

16
C[S@](=O)C[C@H](N)O conformer 3, 1.32 kcal/mol
C -0.0004 2.4035 1.0080
S 0.9772 1.0792 0.2969
O 1.0900 1.3693 -1.1588
C -0.2774 -0.2054 0.4810
C 0.1682 -1.5107 -0.1691
N 0.0677 -1.3900 -1.6023
O -0.6533 -2.5737 0.2646
H -0.9050 2.5242 0.4156
H -0.2335 2.1653 2.0443
H 0.6050 3.3045 0.9585
H -0.4208 -0.3655 1.5495
H -1.2019 0.1477 0.0196
H 1.1705 -1.7661 0.1916
H 0.5949 -2.1231 -2.0568
H 0.4279 -0.4923 -1.9108
H -1.4089 -2.5670 -0.3318

16
C[S@](=O)C[C@H](N)O conformer 4, 2.11 kcal/mol
C -1.1659 -1.8052 1.3503
S -0.1733 -1.2593 -0.0411
O 1.2461 -1.5146 0.3422
C -0.4419 0.5100 0.2226
C 0.5842 1.3130 -0.5765
N 0.5507 0.8720 -1.9641
O 1.8753 1.1580 -0.0703
H -0.7745 -1.3635 2.2643
H -1.0827 -2.8882 1.3914
H -2.2038 -1.5191 1.1855
H -1.4615 0.7338 -0.0980
H -0.3289 0.7257 1.2848
H 0.3502 2.3753 -0.4559
H -0.3118 1.1473 -2.4176
H 1.3154 1.3100 -2.4603
H 2.0224 0.2047 0.0426